## Bonds broken and formed, calculated (gas phase, 298.15 K, bond dissociation enthalpies in kcal/mol, ±0.5 kcal/mol)

NC1CCCC1C(=O)O + hydrogen chloride, Cl → NC1CCCC1Cl + formic acid, O=CO
Broken: C-C in NC1CCCC1C(=O)O 91.9, Cl-H in hydrogen chloride, Cl 103.0
Formed: C-Cl in NC1CCCC1Cl 84.6, C-H in formic acid, O=CO 98.4
ΔH = 194.9 - 183.0 = 11.9 kcal/mol

NC1CCCC1C1CC1 + chlorine, ClCl → ClC1CCCC1C1CC1 + NCl
Broken: C-N in NC1CCCC1C1CC1 84.3, Cl-Cl in chlorine, ClCl 57.8
Formed: C-Cl in ClC1CCCC1C1CC1 83.6, N-Cl in NCl 61.3
ΔH = 142.1 - 144.9 = -2.8 kcal/mol

NC1CCCC1C=O + hydrogen fluoride, F → NC1CCCC1F + formaldehyde, C=O
Broken: C-C in NC1CCCC1C=O 81.5, F-H in hydrogen fluoride, F 136.3
Formed: C-F in NC1CCCC1F 113.4, C-H in formaldehyde, C=O 88.1
ΔH = 217.8 - 201.5 = 16.3 kcal/mol